## Vibrations (calculated, isolated molecules, harmonic)

### Cc1ccc(CC(=O)c2ccco2)cc1, C13H12O2

Harmonic vibrations (cm^-1): 20, 29, 35, 54, 86, 134, 176, 187, 268, 313, 361, 404, 413, 452, 493, 511, 598, 612, 640, 651, 710, 726, 767, 792, 828, 848, 853, 869, 898, 904, 925, 951, 964, 986, 1010, 1027, 1042, 1065, 1067, 1113, 1131, 1173, 1201, 1204, 1221, 1244, 1260, 1302, 1317, 1332, 1354, 1418, 1422, 1445, 1479, 1497, 1502, 1514, 1554, 1617, 1624, 1664, 1734, 3039, 3072, 3105, 3127, 3132, 3169, 3169, 3185, 3188, 3263, 3277, 3290
Zero-point energy: 568.3 kJ/mol
Entropy at 298.15 K (vibrations below 60 cm^-1 counted as 60): 486.0 J/(mol K)
Rotational constants (GHz): 1.123, 0.362, 0.315

### CSc1nc2ccc(S)cc2[nH]1, C8H8N2S2

Harmonic vibrations (cm^-1): 44, 70, 83, 130, 146, 176, 213, 264, 316, 342, 355, 396, 431, 472, 502, 606, 630, 690, 711, 741, 764, 823, 836, 859, 930, 947, 960, 979, 989, 1006, 1092, 1144, 1179, 1246, 1294, 1300, 1348, 1360, 1410, 1464, 1479, 1486, 1497, 1527, 1622, 1666, 2711, 3067, 3168, 3174, 3191, 3195, 3212, 3675
Zero-point energy: 382.3 kJ/mol
Entropy at 298.15 K (vibrations below 60 cm^-1 counted as 60): 451.0 J/(mol K)
Rotational constants (GHz): 2.757, 0.318, 0.286

### C[Si](C)(C)[C@@H](CC=O)CS(C)(=O)=O, C8H18O3SSi

Harmonic vibrations (cm^-1): 30, 56, 83, 100, 117, 131, 141, 141, 160, 162, 175, 182, 195, 210, 224, 224, 263, 281, 302, 326, 365, 441, 467, 519, 592, 643, 679, 694, 699, 705, 726, 759, 766, 779, 818, 853, 863, 866, 896, 940, 968, 984, 994, 1076, 1106, 1153, 1180, 1197, 1274, 1285, 1293, 1294, 1300, 1341, 1356, 1365, 1383, 1414, 1443, 1455, 1459, 1460, 1462, 1464, 1472, 1473, 1474, 1478, 1772, 2970, 3005, 3023, 3026, 3026, 3029, 3042, 3058, 3092, 3105, 3107, 3109, 3109, 3111, 3112, 3114, 3164, 3175
Zero-point energy: 665.8 kJ/mol
Entropy at 298.15 K (vibrations below 60 cm^-1 counted as 60): 561.2 J/(mol K)
Rotational constants (GHz): 0.886, 0.417, 0.349

### CCN1C[C@@H](OC(C)=O)CC1=O, C8H13NO3

Harmonic vibrations (cm^-1): 36, 43, 53, 82, 89, 114, 168, 206, 217, 310, 323, 352, 412, 462, 515, 577, 610, 640, 655, 719, 793, 818, 865, 911, 946, 957, 1001, 1036, 1041, 1074, 1077, 1104, 1111, 1157, 1195, 1242, 1279, 1282, 1286, 1318, 1334, 1376, 1392, 1400, 1416, 1418, 1460, 1473, 1480, 1487, 1491, 1503, 1511, 1529, 1770, 1797, 3021, 3043, 3047, 3067, 3075, 3102, 3110, 3126, 3130, 3133, 3141, 3149, 3184
Zero-point energy: 551.7 kJ/mol
Entropy at 298.15 K (vibrations below 60 cm^-1 counted as 60): 472.3 J/(mol K)
Rotational constants (GHz): 1.706, 0.542, 0.479